Geometry and vibrations of C=CN1CC[C@H]2[C@H](OC(=O)[C@@H]3CC[C@H](OC)N3C(C)(C)C)CN[C@@H]21, C18H31N3O3, calculated (gas phase, Å, at the energy minimum):

55
C=CN1CC[C@H]2[C@H](OC(=O)[C@@H]3CC[C@H](OC)N3C(C)(C)C)CN[C@@H]21 C18H31N3O3
H 2.014 -1.199 -0.953
C -2.119 2.764 -1.702
C 2.092 -3.967 -0.245
O -1.085 -1.206 0.026
H -3.069 2.396 -2.130
H -0.477 -3.308 1.677
H -3.655 3.422 0.878
C 1.233 -1.753 -0.421
O 1.396 -4.083 2.133
H 1.829 1.146 2.196
C 3.644 -0.668 1.265
C 2.205 -0.917 1.732
H -3.360 1.179 0.089
H 2.776 -2.190 3.410
H 0.061 -3.509 -0.837
C -0.075 -1.001 -0.594
H -0.524 2.111 -0.513
C -3.196 4.877 -1.159
H 1.243 -3.148 -2.102
H -3.124 4.643 -3.261
H 3.083 -3.842 -0.683
H 2.627 -0.472 3.793
N -1.209 2.923 -2.832
H 4.266 -1.553 1.401
H 4.091 0.143 1.841
C 2.094 -3.339 1.151
C -0.930 1.500 -3.151
C 0.015 -4.261 1.879
H 0.091 1.377 -3.505
H 3.675 -0.382 0.213
H 1.872 -5.031 -0.205
H -0.152 -4.939 1.036
H -0.406 -4.710 2.773
H 0.363 0.214 1.853
H 1.430 0.736 0.535
H -3.564 5.470 -0.331
N 1.559 -2.003 0.970
C 1.073 -3.153 -1.028
H -1.947 3.590 1.293
C 1.401 0.370 1.563
C -2.641 3.196 0.549
C -3.514 5.195 -2.419
C -2.425 1.674 0.351
H -4.143 6.051 -2.605
H 1.178 -1.468 3.549
H -1.605 1.180 -3.943
C -1.488 1.698 -0.836
H -1.996 -0.070 -2.001
N -2.367 3.829 -0.772
C 2.198 -1.289 3.212
C -1.180 0.638 -1.869
H -0.362 3.358 -2.480
H -2.022 1.194 1.238
H 3.107 -3.314 1.555
O 0.022 -0.101 -1.590

Frequencies (harmonic, cm-1): 17, 24, 36, 43, 71, 82, 88, 103, 122, 146, 151, 162, 186, 189, 199, 214, 222, 234, 257, 268, 270, 285, 302, 311, 320, 336, 340, 368, 377, 422, 428, 471, 482, 498, 511, 543, 549, 591, 602, 636, 660, 681, 709, 759, 782, 807, 812, 819, 831, 851, 885, 901, 918, 928, 941, 944, 945, 951, 962, 964, 983, 990, 998, 1008, 1021, 1037, 1046, 1051, 1060, 1076, 1082, 1094, 1099, 1123, 1144, 1146, 1163, 1181, 1182, 1199, 1206, 1219, 1223, 1226, 1231, 1237, 1255, 1261, 1268, 1279, 1285, 1298, 1304, 1314, 1315, 1336, 1341, 1348, 1359, 1365, 1366, 1374, 1388, 1397, 1403, 1405, 1410, 1425, 1434, 1440, 1449, 1465, 1469, 1486, 1486, 1489, 1495, 1499, 1502, 1502, 1511, 1512, 1514, 1527, 1529, 1529, 1680, 1798, 2910, 3000, 3003, 3007, 3031, 3034, 3039, 3042, 3053, 3065, 3069, 3072, 3074, 3082, 3084, 3091, 3105, 3110, 3111, 3119, 3120, 3126, 3131, 3133, 3133, 3136, 3138, 3163, 3174, 3264, 3485
Zero-point energy: 305.1 kcal/mol
Entropy at 298.15 K (vibrations below 60 cm^-1 counted as 60): 680.7 J/(mol K)
Rotational constants (GHz): 0.529, 0.116, 0.111